## Computed reaction enthalpies from bond strengths (gas phase, 298.15 K, bond dissociation enthalpies in kJ/mol, machine-learned potential, ±2 kJ/mol)

COCc1cc[nH]n1 + ClCl -> COCc1n[nH]cc1Cl + Cl
Broken: C-H in COCc1cc[nH]n1 506, Cl-Cl in ClCl 242
Formed: C-Cl in COCc1n[nH]cc1Cl 424, H-Cl in Cl 431
ΔH = 748 - 855 = -107 kJ/mol